Electron affinities of radicals, computed (isolated molecules, 298.15 K, ±0.019 eV)

radical: anion, electron affinity (eV)
[O]N1CCC(Cl)C1: [O-]N1CCC(Cl)C1, 0.845
[O]N1CCC(Br)C1: [O-]N1CCC(Br)C1, 0.862
SC1CC[N]C1: SC1CC[N-]C1, 0.998
[S]N1CCCC1: [S-]N1CCCC1, 1.230
C#C[C](N)C(=O)NC: C#C[C-](N)C(=O)NC, 1.256
[S]N1CCC(S)C1: [S-]N1CCC(S)C1, 1.460
C#CC([NH])C(=O)NC: C#CC([NH-])C(=O)NC, 1.806
ON1CCC([S])C1: ON1CCC([S-])C1, 2.219
[S]C1CCNC1: [S-]C1CCNC1, 2.243
[S]C1CCN(S)C1: [S-]C1CCN(S)C1, 2.381
[S]C1CCN(Cl)C1: [S-]C1CCN(Cl)C1, 2.461
C#CC(N)C(=O)[N]C: C#CC(N)C(=O)[N-]C, 2.930
[C]#CC(N)C(=O)NC: [C-]#CC(N)C(=O)NC, 3.578